Conformers, calculated (isolated molecules, atoms numbered as in the SMILES, hydrogens last, ±0.004 eV)

**C[C@@]1(C#Cc2cccc(S(C)(=O)=O)c2)CCC[C@@H](C(F)(F)F)S1**

conformer: shape | energy above the lowest (eV)
1: C8-C9-S10-C11 90°; C17-C18-C19-F20 60°; C1 on C2 equatorial; C3 on C2 axial; C19 on C18 equatorial | 0.000
2: C8-C9-S10-C11 92°; C17-C18-C19-F20 -60°; C1 on C2 equatorial; C3 on C2 axial; C19 on C18 equatorial | 0.000
3: C8-C9-S10-C11 90°; C17-C18-C19-F20 59°; C1 on C2 equatorial; C3 on C2 axial; C19 on C18 equatorial | 0.010
4: C8-C9-S10-C11 -91°; C17-C18-C19-F20 -60°; C1 on C2 equatorial; C3 on C2 axial; C19 on C18 equatorial | 0.012
5: C8-C9-S10-C11 -91°; C17-C18-C19-F20 -179°; C1 on C2 equatorial; C3 on C2 axial; C19 on C18 equatorial | 0.021

**C[C@@]1(C#Cc2cccc(S(C)(=O)=O)c2)CCC[C@H](C(F)(F)F)S1**

1: C8-C9-S10-C11 91°; C17-C18-C19-F20 -58°; C1 on C2 axial; C3 on C2 equatorial; C19 on C18 equatorial | 0.000
2: C8-C9-S10-C11 -92°; C17-C18-C19-F20 61°; C1 on C2 axial; C3 on C2 equatorial; C19 on C18 equatorial | 0.000
3: C8-C9-S10-C11 -90°; C17-C18-C19-F20 61°; C1 on C2 axial; C3 on C2 equatorial; C19 on C18 equatorial | 0.000
4: C8-C9-S10-C11 89°; C17-C18-C19-F20 -60°; C1 on C2 axial; C3 on C2 equatorial; C19 on C18 equatorial | 0.002
5: C8-C9-S10-C11 90°; C17-C18-C19-F20 -59°; C1 on C2 axial; C3 on C2 equatorial; C19 on C18 equatorial | 0.004

**O=C(CCO)C(=O)Cc1ccccc1**

1: O1-C2-C3-C4 -5°; C2-C3-C4-O5 64°; C3-C4-O5-H19 -68°; O1-C2-C6-O7 162°; C2-C6-C8-C9 -76°; hydrogen bond O5-H···O1 2.21 Å | 0.000
2: O1-C2-C3-C4 -5°; C2-C3-C4-O5 64°; C3-C4-O5-H19 -68°; O1-C2-C6-O7 -166°; C2-C6-C8-C9 80°; hydrogen bond O5-H···O1 2.21 Å | 0.002
3: O1-C2-C3-C4 -4°; C2-C3-C4-O5 64°; C3-C4-O5-H19 -69°; O1-C2-C6-O7 177°; C2-C6-C8-C9 -179°; hydrogen bond O5-H···O1 2.21 Å | 0.057
4: O1-C2-C3-C4 -133°; C2-C3-C4-O5 -97°; C3-C4-O5-H19 54°; O1-C2-C6-O7 -158°; C2-C6-C8-C9 76°; hydrogen bond O5-H···O7 1.96 Å | 0.071

**C[C@@H]1C[C@@H]2C[C@@H](CCC[C@H]3CC[C@H]4CSCC[C@@H]34)[C@@H]2C1**

1: C5-C6-C7-C8 -69°; C6-C7-C8-C9 -179°; C7-C8-C9-C10 -179°; C8-C9-C10-C11 178°; C12 on C13 axial; C10 on C18 equatorial | 0.000
2: C5-C6-C7-C8 174°; C6-C7-C8-C9 -173°; C7-C8-C9-C10 -60°; C8-C9-C10-C11 -179°; C12 on C13 axial; C10 on C18 equatorial | 0.008
3: C5-C6-C7-C8 173°; C6-C7-C8-C9 -172°; C7-C8-C9-C10 -73°; C8-C9-C10-C11 74°; C12 on C13 axial; C10 on C18 equatorial | 0.077
4: C5-C6-C7-C8 52°; C6-C7-C8-C9 -177°; C7-C8-C9-C10 -64°; C8-C9-C10-C11 -179°; C12 on C13 axial; C10 on C18 equatorial | 0.106
5: C5-C6-C7-C8 48°; C6-C7-C8-C9 169°; C7-C8-C9-C10 71°; C8-C9-C10-C11 162°; C12 on C13 axial; C10 on C18 equatorial | 0.154

**CCC[C@@H](O)[C@@H](O)NC(C)=O**

1: C1-C2-C3-C4 -179°; C2-C3-C4-O5 63°; C3-C4-O5-H20 66°; C3-C4-C6-O7 -169°; C4-C6-O7-H22 28°; hydrogen bond O5-H···O11 1.78 Å; hydrogen bond O7-H···O5 2.03 Å | 0.000
2: C1-C2-C3-C4 175°; C2-C3-C4-O5 -65°; C3-C4-O5-H20 50°; C3-C4-C6-O7 60°; C4-C6-O7-H22 176°; hydrogen bond O7-H···O11 2.02 Å | 0.082
3: C1-C2-C3-C4 -60°; C2-C3-C4-O5 177°; C3-C4-O5-H20 -50°; C3-C4-C6-O7 78°; C4-C6-O7-H22 177°; hydrogen bond O7-H···O11 1.99 Å | 0.125
4: C1-C2-C3-C4 -175°; C2-C3-C4-O5 159°; C3-C4-O5-H20 -179°; C3-C4-C6-O7 61°; C4-C6-O7-H22 68°; hydrogen bond O7-H···O11 2.02 Å | 0.194
5: C1-C2-C3-C4 -175°; C2-C3-C4-O5 177°; C3-C4-O5-H20 -180°; C3-C4-C6-O7 178°; C4-C6-O7-H22 161° | 0.195

**NCCNC(=O)c1cccc(Cl)c1**

1: H14-N1-C2-C3 -170°; N1-C2-C3-N4 55°; C2-C3-N4-C5 167°; C3-N4-C5-O6 -4°; N4-C5-C7-C8 -159° | 0.000
2: H14-N1-C2-C3 -170°; N1-C2-C3-N4 55°; C2-C3-N4-C5 165°; C3-N4-C5-O6 -5°; N4-C5-C7-C8 19° | 0.004
3: H14-N1-C2-C3 -73°; N1-C2-C3-N4 60°; C2-C3-N4-C5 82°; C3-N4-C5-O6 -1°; N4-C5-C7-C8 -159° | 0.061
4: H14-N1-C2-C3 -51°; N1-C2-C3-N4 -59°; C2-C3-N4-C5 97°; C3-N4-C5-O6 0°; N4-C5-C7-C8 156° | 0.075
5: H14-N1-C2-C3 63°; N1-C2-C3-N4 -59°; C2-C3-N4-C5 100°; C3-N4-C5-O6 -2°; N4-C5-C7-C8 25° | 0.081